Effects of one substituent, calculated (isolated molecules, 298.15 K, ±0.02 eV):

Bond dissociation enthalpy

substituent: molecule, product, bond dissociation enthalpy (eV)
- dimethylphosphino: CP(C)CC(N)(C#N)[Si](C)(C)C, [CH2]P(C)C + C[Si](C)(C)[C](N)C#N, 2.830
- carbamoyl: C[Si](C)(C)C(N)(C#N)CC(N)=O, C[Si](C)(C)[C](N)C#N + [CH2]C(N)=O, 2.900
- phenoxy: C[Si](C)(C)C(N)(C#N)COc1ccccc1, C[Si](C)(C)[C](N)C#N + [CH2]Oc1ccccc1, 2.957
- trifluoromethyl: C[Si](C)(C)C(N)(C#N)CC(F)(F)F, C[Si](C)(C)[C](N)C#N + [CH2]C(F)(F)F, 3.009
- bromo: C[Si](C)(C)C(N)(C#N)CBr, C[Si](C)(C)[C](N)C#N + [CH2]Br, 3.023
- propargyl: C#CCCC(N)(C#N)[Si](C)(C)C, C#CC[CH2] + C[Si](C)(C)[C](N)C#N, 3.037
- H: CC(N)(C#N)[Si](C)(C)C, [CH3] + C[Si](C)(C)[C](N)C#N, 3.037
- hydroxymethyl: C[Si](C)(C)C(N)(C#N)CCO, C[Si](C)(C)[C](N)C#N + [CH2]CO, 3.038

Deprotonation enthalpy

substituent: molecule, product, deprotonation enthalpy (eV)
- carboxy: CS(=O)(=O)CNS(=O)(=O)CC(=O)O, CS(=O)(=O)C[N-]S(=O)(=O)CC(=O)O, 13.763
- cyano: CS(=O)(=O)CNS(=O)(=O)CC#N, CS(=O)(=O)C[N-]S(=O)(=O)CC#N, 13.817
- methylsulfonyl: CS(=O)(=O)CNS(=O)(=O)CS(C)(=O)=O, CS(=O)(=O)C[N-]S(=O)(=O)CS(C)(=O)=O, 13.832
- carbamoyl: CS(=O)(=O)CNS(=O)(=O)CC(N)=O, CS(=O)(=O)C[N-]S(=O)(=O)CC(N)=O, 13.932
- chloro: CS(=O)(=O)CNS(=O)(=O)CCl, CS(=O)(=O)C[N-]S(=O)(=O)CCl, 14.042
- acetyl: CC(=O)CS(=O)(=O)NCS(C)(=O)=O, CC(=O)CS(=O)(=O)[N-]CS(C)(=O)=O, 14.048
- ethynyl: C#CCS(=O)(=O)NCS(C)(=O)=O, C#CCS(=O)(=O)[N-]CS(C)(=O)=O, 14.166
- methylthio: CSCS(=O)(=O)NCS(C)(=O)=O, CSCS(=O)(=O)[N-]CS(C)(=O)=O, 14.207
- aminomethyl: CS(=O)(=O)CNS(=O)(=O)CCN, CS(=O)(=O)C[N-]S(=O)(=O)CCN, 14.261
- isopropyl: CC(C)CS(=O)(=O)NCS(C)(=O)=O, CC(C)CS(=O)(=O)[N-]CS(C)(=O)=O, 14.309
- H: CS(=O)(=O)CNS(C)(=O)=O, CS(=O)(=O)C[N-]S(C)(=O)=O, 14.329
- ethyl: CCCS(=O)(=O)NCS(C)(=O)=O, CCCS(=O)(=O)[N-]CS(C)(=O)=O, 14.340

Proton affinity

substituent: molecule, product, proton affinity (eV)
- cyano: CC(=O)c1cc(C#N)[nH]n1, CC(=O)c1cc(C#N)[nH][nH+]1, 8.583
- trifluoromethyl: CC(=O)c1cc(C(F)(F)F)[nH]n1, CC(=O)c1cc(C(F)(F)F)[nH][nH+]1, 8.774
- carboxy: CC(=O)c1cc(C(=O)O)[nH]n1, CC(=O)c1cc(C(=O)O)[nH][nH+]1, 8.945
- fluoro: CC(=O)c1cc(F)[nH]n1, CC(=O)c1cc(F)[nH][nH+]1, 8.952
- methoxycarbonyl: COC(=O)c1cc(C(C)=O)n[nH]1, COC(=O)c1cc(C(C)=O)[nH+][nH]1, 9.078
- mercapto: CC(=O)c1cc(S)[nH]n1, CC(=O)c1cc(S)[nH][nH+]1, 9.138
- vinyl: C=Cc1cc(C(C)=O)n[nH]1, C=Cc1cc(C(C)=O)[nH+][nH]1, 9.317
- ethyl: CCc1cc(C(C)=O)n[nH]1, CCc1cc(C(C)=O)[nH+][nH]1, 9.403
- methoxy: COc1cc(C(C)=O)n[nH]1, COc1cc(C(C)=O)[nH+][nH]1, 9.404
- cyclopropyl: CC(=O)c1cc(C2CC2)[nH]n1, CC(=O)c1cc(C2CC2)[nH][nH+]1, 9.474
- tert-butyl: CC(=O)c1cc(C(C)(C)C)[nH]n1, CC(=O)c1cc(C(C)(C)C)[nH][nH+]1, 9.494
- dimethylamino: CC(=O)c1cc(N(C)C)[nH]n1, CC(=O)c1cc(N(C)C)[nH][nH+]1, 9.743